## Enthalpies of isomers (computed, isolated molecules, 298.15 K)

### C5H6N2O3S (±0.02 eV)

isomer	ΔH relative to the lowest isomer listed (eV)
COc1nc(O)sc1C(N)=O	0.000
Nc1c(O)noc1[C@H](S)C=O	2.110
O=[N+]([O-])C#CN1CSC[C@H]1O	5.883
O=[N+]([O-])[C@H](O)Cc1cscn1	2.851
NS(=O)(=O)c1ncccc1O	0.496
NCOC(=O)c1nocc1S	1.759

### C9H15F3O (±0.01 eV)

isomer	ΔH relative to the lowest isomer listed (eV)
C[C@H]1CC[C@H](C(F)(F)F)[C@H](CO)C1	0.085
C[C@H]1CC[C@@H](C(F)(F)F)[C@H](CO)C1	0.076
C[C@H]1CC[C@@H](C(F)(F)F)[C@@H](CO)C1	0.088
C[C@H]1CC[C@H](C(F)(F)F)[C@@H](CO)C1	0.000

### C14H15FO2 (±0.012 eV)

isomer	ΔH relative to the lowest isomer listed (eV)
CC(=O)C[C@H]1CC[C@@H](c2ccc(F)cc2)C1=O	0.049
CC(=O)C[C@H]1CC[C@H](c2ccc(F)cc2)C1=O	0.000

### C6H12N2O3S2 (±0.01 eV)

isomer	ΔH relative to the lowest isomer listed (eV)
O=S(=O)(N[C@H]1CCS[C@H]1O)[C@H]1CN1	0.000
O=S(=O)(N[C@H]1CCS[C@@H]1O)[C@H]1CN1	0.045
O=S(=O)(N[C@H]1CCS[C@H]1O)[C@@H]1CN1	0.047
O=S(=O)(N[C@H]1CCS[C@@H]1O)[C@@H]1CN1	0.057

### C15H19NO2 (±0.03 eV)

isomer	ΔH relative to the lowest isomer listed (eV)
C=CC[C@@H]1CC[C@@H](c2ccc([N+](=O)[O-])cc2)CC1	2.613
O=[N+]([O-])c1ccc([C@H]2CC[C@@H](C3CCC3)C2)cc1	3.041
O=[N+]([O-])c1ccc([C@@H]2CC[C@@H](C3CC3)CC2)cc1	2.863
CC(C)(C)[C@H]1C[C@@H]1/C=C/c1ccc([N+](=O)[O-])cc1	3.386
COc1ccc([C@H]2CCC=C[C@@H]2NC(C)=O)cc1	0.000
CC(C)[C@H]1CCC=C[C@@H]1c1ccc([N+](=O)[O-])cc1	2.534
CC(C)(C)/C(=C/c1ccc([N+](=O)[O-])cc1)C1CC1	3.629
C=C[C@H](C[C@@H](C=C)c1ccc(OC)cc1)C(N)=O	0.798

### C10H7F3N2 (±0.03 eV)

isomer	ΔH relative to the lowest isomer listed (eV)
N#CCC(=N)c1ccc(C(F)(F)F)cc1	0.000
N#Cc1ccc([C@H]2N[C@@H]2C(F)(F)F)cc1	0.603
N#Cc1ccc(/C=N/CC(F)(F)F)cc1	0.049
N#C[C@H]1CN1c1ccc(C(F)(F)F)cc1	1.010

### C4H12FPSi (±0.014 eV)

isomer	ΔH relative to the lowest isomer listed (eV)
CP(C)C[SiH2]CF	0.000
CP(C)C[C@H](F)[SiH3]	0.329

### C6H8NO3P (±0.02 eV)

isomer	ΔH relative to the lowest isomer listed (eV)
CP(C)c1cc(C(=O)O)on1	4.469
O=P(O)(O)Cc1ccncc1	0.240
Nc1ccc(P(=O)(O)O)cc1	0.000
CP(C)c1ccc([N+](=O)[O-])o1	6.946